Computed hydrogenation of the C=N bond with [H][H] by substituent (isolated molecules, 298.15 K, machine-learned potential, ±0.6 kcal/mol)

| substituent | molecule | product | reaction enthalpy (kcal/mol) |
| --- | --- | --- | --- |
| trifluoromethyl | C=CCOC(=N)CC(F)(F)F | C=CCOC(N)CC(F)(F)F | -15.3 |
| bromo | C=CCOC(=N)CBr | C=CCOC(N)CBr | -14.5 |
| H | C=CCOC(C)=N | C=CCOC(C)N | -12.5 |
| trifluoromethoxy | C=CCOC(=N)COC(F)(F)F | C=CCOC(N)COC(F)(F)F | -13.7 |
| 4-aminophenyl | C=CCOC(=N)Cc1ccc(N)cc1 | C=CCOC(N)Cc1ccc(N)cc1 | -13.0 |
| 2-furyl | C=CCOC(=N)Cc1ccco1 | C=CCOC(N)Cc1ccco1 | -13.4 |
| isopropyl | C=CCOC(=N)CC(C)C | C=CCOC(N)CC(C)C | -11.9 |